**Conformers, computed (isolated molecules, atoms numbered as in the SMILES, hydrogens last, ±0.4 kJ/mol)**

**O=C(Oc1nncs1)c1nccc2ccnnc12**

conformer: shape | relative energy (kJ/mol)
1: O1-C2-O3-C4 2°; C2-O3-C4-N5 -177°; O1-C2-C9-N10 79° | 0.0
2: O1-C2-O3-C4 -1°; C2-O3-C4-N5 177°; O1-C2-C9-N10 -83° | 0.1
3: O1-C2-O3-C4 -174°; C2-O3-C4-N5 40°; O1-C2-C9-N10 57° | 8.0
4: O1-C2-O3-C4 165°; C2-O3-C4-N5 -39°; O1-C2-C9-N10 115° | 10.3

**O=C(Oc1nncs1)c1onnc1/N=N/c1nnsn1**

1: O1-C2-O3-C4 -1°; C2-O3-C4-N5 -180°; O1-C2-C9-O10 164°; N12-C13-N14-N15 -9°; N14-N15-C16-N17 163° | 0.0
2: O1-C2-O3-C4 -1°; C2-O3-C4-N5 -178°; O1-C2-C9-O10 169°; N12-C13-N14-N15 -7°; N14-N15-C16-N17 -22° | 0.8
3: O1-C2-O3-C4 1°; C2-O3-C4-N5 92°; O1-C2-C9-O10 -15°; N12-C13-N14-N15 -7°; N14-N15-C16-N17 -22° | 4.4
4: O1-C2-O3-C4 -2°; C2-O3-C4-N5 -98°; O1-C2-C9-O10 10°; N12-C13-N14-N15 8°; N14-N15-C16-N17 22° | 4.4
5: O1-C2-O3-C4 4°; C2-O3-C4-N5 97°; O1-C2-C9-O10 175°; N12-C13-N14-N15 0°; N14-N15-C16-N17 -169° | 6.0

**O=C(Oc1nnn[nH]1)[C@@H]1CCCNC1**

1: O1-C2-O3-C4 -1°; C2-O3-C4-N5 -178°; O1-C2-C9-C10 119°; C2 on C9 axial | 0.0
2: O1-C2-O3-C4 0°; C2-O3-C4-N5 -180°; O1-C2-C9-C10 22°; C2 on C9 equatorial | 0.3
3: O1-C2-O3-C4 -2°; C2-O3-C4-N5 -178°; O1-C2-C9-C10 107°; C2 on C9 equatorial | 1.4
4: O1-C2-O3-C4 -2°; C2-O3-C4-N5 -179°; O1-C2-C9-C10 91°; C2 on C9 equatorial | 1.6
5: O1-C2-O3-C4 1°; C2-O3-C4-N5 178°; O1-C2-C9-C10 -130°; C2 on C9 equatorial | 2.7

**O=C(Oc1nnnn1CCCc1nnsn1)[C@@H]1CC[C@@H]2CC[C@H]2C1**

1: O1-C2-O3-C4 9°; C2-O3-C4-N5 107°; N7-N8-C9-C10 52°; N8-C9-C10-C11 62°; C9-C10-C11-C12 -78°; C2 on C17 axial; C21 on C20 equatorial; C22 on C23 equatorial | 0.0
2: O1-C2-O3-C4 -2°; C2-O3-C4-N5 -31°; N7-N8-C9-C10 105°; N8-C9-C10-C11 -50°; C9-C10-C11-C12 82°; C2 on C17 axial; C21 on C20 equatorial; C22 on C23 equatorial | 2.5
3: O1-C2-O3-C4 12°; C2-O3-C4-N5 113°; N7-N8-C9-C10 52°; N8-C9-C10-C11 -171°; C9-C10-C11-C12 -59°; C2 on C17 axial; C21 on C20 equatorial; C22 on C23 equatorial | 3.0
4: O1-C2-O3-C4 -2°; C2-O3-C4-N5 -112°; N7-N8-C9-C10 -61°; N8-C9-C10-C11 -63°; C9-C10-C11-C12 -67° | 8.0
5: O1-C2-O3-C4 9°; C2-O3-C4-N5 105°; N7-N8-C9-C10 101°; N8-C9-C10-C11 -180°; C9-C10-C11-C12 -179°; C2 on C17 axial; C21 on C20 equatorial; C22 on C23 equatorial | 8.8